# Proton affinities of FC(F)(F)c1cc2cccc(S)c2[nH]1, calculated (gas phase, 298.15 K, from a machine-learned potential, ±2 kJ/mol)

ion formed,atom,proton affinity (kJ/mol)
FC(F)(F)c1cc2cccc([SH2+])c2[nH]1,S,769.1